Vibrations, computed (isolated molecules, harmonic)

**CN(C)C[C@](O)(C#N)CC#N, C7H11N3O**

Frequencies (harmonic, cm-1): 37, 77, 83, 123, 154, 191, 198, 237, 260, 296, 360, 368, 389, 396, 432, 463, 515, 581, 638, 677, 781, 866, 916, 928, 966, 1068, 1070, 1094, 1098, 1127, 1154, 1197, 1241, 1283, 1313, 1331, 1363, 1408, 1444, 1451, 1468, 1474, 1498, 1499, 1510, 1515, 1522, 2280, 2304, 2977, 2979, 2996, 3074, 3092, 3102, 3103, 3128, 3138, 3152, 3576
Zero-point energy: 112.9 kcal/mol
Entropy at 298.15 K (vibrations below 60 cm^-1 counted as 60): 450.6 J/(mol K)
Rotational constants (GHz): 1.323, 0.939, 0.626

**CN(C)C[C@](O)(F)C#N, C5H9FN2O**

Frequencies (harmonic, cm-1): 62, 97, 123, 202, 222, 244, 260, 326, 382, 407, 431, 477, 507, 580, 620, 732, 821, 866, 945, 1058, 1071, 1078, 1092, 1128, 1193, 1235, 1263, 1316, 1329, 1392, 1451, 1472, 1476, 1496, 1499, 1509, 1516, 1524, 2304, 2980, 2983, 3021, 3092, 3103, 3112, 3138, 3159, 3528
Zero-point energy: 91.2 kcal/mol
Entropy at 298.15 K (vibrations below 60 cm^-1 counted as 60): 401.0 J/(mol K)
Rotational constants (GHz): 2.983, 1.039, 0.931

**CN(C)CC(O)(O)C#N, C5H10N2O2**

Frequencies (harmonic, cm-1): 58, 100, 122, 205, 224, 242, 262, 328, 339, 384, 405, 431, 501, 504, 582, 616, 704, 818, 871, 955, 1024, 1070, 1079, 1105, 1128, 1153, 1202, 1247, 1313, 1329, 1359, 1391, 1448, 1469, 1471, 1494, 1499, 1508, 1516, 1524, 2293, 2975, 2978, 3026, 3090, 3099, 3115, 3136, 3164, 3553, 3810
Zero-point energy: 99.0 kcal/mol
Entropy at 298.15 K (vibrations below 60 cm^-1 counted as 60): 405.8 J/(mol K)
Rotational constants (GHz): 2.975, 1.034, 0.933

**COC(=O)[C@](C)(O)C#N, C5H7NO3**

Frequencies (harmonic, cm-1): 53, 97, 142, 168, 183, 213, 248, 299, 342, 370, 424, 443, 487, 598, 619, 779, 810, 922, 981, 1016, 1122, 1180, 1186, 1216, 1226, 1318, 1415, 1427, 1482, 1499, 1499, 1501, 1506, 1798, 2286, 3063, 3074, 3153, 3162, 3165, 3196, 3730
Zero-point energy: 76.3 kcal/mol
Entropy at 298.15 K (vibrations below 60 cm^-1 counted as 60): 404.8 J/(mol K)
Rotational constants (GHz): 2.293, 1.314, 1.137

**COC(=O)[C@](O)(C#N)C[Si](C)(C)C, C8H15NO3Si**

Frequencies (harmonic, cm-1): 26, 54, 77, 97, 101, 144, 152, 153, 162, 166, 180, 190, 205, 210, 222, 236, 250, 318, 345, 387, 426, 446, 477, 582, 600, 627, 680, 695, 703, 712, 727, 770, 787, 821, 832, 868, 876, 883, 982, 1041, 1058, 1137, 1186, 1218, 1245, 1261, 1289, 1290, 1298, 1324, 1428, 1449, 1457, 1462, 1464, 1469, 1474, 1481, 1484, 1498, 1506, 1793, 2278, 3026, 3026, 3031, 3044, 3072, 3102, 3104, 3108, 3110, 3111, 3119, 3132, 3159, 3193, 3728
Zero-point energy: 139.8 kcal/mol
Entropy at 298.15 K (vibrations below 60 cm^-1 counted as 60): 549.6 J/(mol K)
Rotational constants (GHz): 0.908, 0.531, 0.445

**COC(=O)[C@](O)(C#N)Cc1ccc(C#N)cc1, C12H10N2O3**

Frequencies (harmonic, cm-1): 27, 39, 68, 71, 90, 110, 141, 144, 158, 176, 209, 257, 276, 338, 356, 376, 410, 415, 425, 449, 475, 510, 548, 556, 605, 620, 656, 719, 750, 774, 825, 841, 858, 869, 924, 976, 994, 998, 1043, 1067, 1082, 1125, 1146, 1185, 1201, 1219, 1221, 1236, 1253, 1314, 1325, 1347, 1360, 1434, 1446, 1479, 1488, 1499, 1505, 1548, 1612, 1661, 1802, 2282, 2287, 3072, 3073, 3130, 3162, 3186, 3195, 3202, 3210, 3216, 3710
Zero-point energy: 126.3 kcal/mol
Entropy at 298.15 K (vibrations below 60 cm^-1 counted as 60): 536.6 J/(mol K)
Rotational constants (GHz): 0.953, 0.279, 0.250